**Reaction thermochemistry, computed (gas phase, 298.15 K, from a machine-learned potential, ±2 kJ/mol)**

{"reaction": "ClCOCCl + O ⇌ OCOCCl + Cl", "type": "exchange of chlorine for hydroxyl", "delta_h_kj_per_mol": 2, "delta_g_kj_per_mol": 2}
{"reaction": "FC(F)(F)COCCl + O ⇌ OCOCC(F)(F)F + Cl", "type": "exchange of chlorine for hydroxyl", "delta_h_kj_per_mol": 0, "delta_g_kj_per_mol": 2}
{"reaction": "FC(F)COCCl + ClCl ⇌ FC(F)(Cl)COCCl + Cl", "type": "chlorination of a saturated carbon", "delta_h_kj_per_mol": -121, "delta_g_kj_per_mol": -117}
{"reaction": "FCOCBr + ClCl ⇌ FCOC(Cl)Br + Cl", "type": "chlorination of a saturated carbon", "delta_h_kj_per_mol": -103, "delta_g_kj_per_mol": -101}
{"reaction": "FCOCS + ClCl ⇌ FCOC(S)Cl + Cl", "type": "chlorination of a saturated carbon", "delta_h_kj_per_mol": -114, "delta_g_kj_per_mol": -112}
{"reaction": "N#CCCOCC1CO1 + ClCl ⇌ N#CCCOCC1(Cl)CO1 + Cl", "type": "chlorination of a saturated carbon", "delta_h_kj_per_mol": -130, "delta_g_kj_per_mol": -127}
{"reaction": "N#CCCOCCl + ClCl ⇌ N#CCC(Cl)OCCl + Cl", "type": "chlorination of a saturated carbon", "delta_h_kj_per_mol": -130, "delta_g_kj_per_mol": -127}
{"reaction": "N#CCOCC#N + C ⇌ CC#N + COCC#N", "type": "exchange of groups with methane", "delta_h_kj_per_mol": -7, "delta_g_kj_per_mol": -14}
{"reaction": "N#CCOCC(F)(F)F + ClCl ⇌ N#CCOC(Cl)C(F)(F)F + Cl", "type": "chlorination of a saturated carbon", "delta_h_kj_per_mol": -116, "delta_g_kj_per_mol": -113}
{"reaction": "N#CCOCCO ⇌ C=COCC#N + O", "type": "loss of water", "delta_h_kj_per_mol": 30, "delta_g_kj_per_mol": -14}
{"reaction": "N#CCOCF + C ⇌ C#N + CCOCF", "type": "exchange of groups with methane", "delta_h_kj_per_mol": 15, "delta_g_kj_per_mol": 13}
{"reaction": "N#CCOCN + C ⇌ CC#N + COCN", "type": "exchange of groups with methane", "delta_h_kj_per_mol": 0, "delta_g_kj_per_mol": -4}